Computed tautomers (isolated molecules, 298.15 K, from a machine-learned potential, ±0.4 kcal/mol):

| tautomer A | tautomer B | ΔH (A to B) (kcal/mol) | ΔG (A to B) (kcal/mol) |
| --- | --- | --- | --- |
| CSCNC(=O)CSC | CSC=C(O)NCSC | 22.8 | 22.8 |
| CSCNC(=O)CSC | CSCN=C(O)CSC | 14.1 | 14.5 |